Calculated positions (nm) and forces (kJ/mol/nm, ±9), distorted molecules. Atoms in the order of the SMILES, hydrogens last

C#CC[C@H](CC)N=O

Energy above the relaxed shape: 863.9 kJ/mol

C1: at (-0.2235, -0.2275, 0.0640); force (7485, 17925, 1393)
C2: at (-0.1763, -0.1034, 0.0997); force (-4789, -13142, -3159)
C3: at (-0.1368, 0.0218, 0.0824); force (5445, 6098, 4061)
C4: at (-0.0124, 0.0581, -0.0194); force (-5870, 891, 1409)
C5: at (0.0938, -0.0239, 0.0140); force (-459, -6113, -12081)
C6: at (0.1942, -0.0126, -0.1199); force (3655, 2690, 7343)
N7: at (0.0235, 0.2109, -0.0202); force (6134, -16984, 24147)
O8: at (0.0106, 0.2808, -0.0914); force (-4968, 17119, -21207)
H9: at (-0.2607, -0.3083, 0.0726); force (-4379, -9904, 1151)
H10: at (-0.2144, 0.0928, 0.0974); force (-727, 804, -605)
H11: at (-0.0740, 0.0419, 0.1951); force (-1450, -170, -2320)
H12: at (-0.0715, 0.0532, -0.0982); force (-1498, -1316, -4882)
H13: at (0.1314, 0.0136, 0.0853); force (5643, 4228, 9625)
H14: at (0.0791, -0.1331, 0.0162); force (-580, 688, 619)
H15: at (0.2885, -0.0707, -0.0788); force (-1698, 835, -1889)
H16: at (0.1422, -0.0348, -0.2012); force (-1575, -1529, -3348)
H17: at (0.2253, 0.1010, -0.1220); force (-370, -2122, -257)

Bond to hydrogen, length, relaxed length, force on H away from its neighbour:
C1–H9 0.0894 0.1062 10888
C3–H10 0.1062 0.1091 983
C3–H11 0.1306 0.1092 -2726
C4–H12 0.0986 0.1092 4864
C5–H13 0.0889 0.1093 11889
C5–H14 0.1102 0.1090 -592
C6–H15 0.1181 0.1088 -2423
C6–H16 0.0990 0.1089 3918
C6–H17 0.1178 0.1090 -2139

COP(=O)(C[C@H](C)O)OC

Energy above the relaxed shape: 177.0 kJ/mol

C1: at (-0.0349, 0.0799, -0.3037); force (5, -37, -10)
O2: at (-0.0611, 0.0052, -0.1839); force (15, 3, -34)
P3: at (-0.0138, 0.0655, -0.0464); force (-143, 39, 80)
O4: at (0.1229, 0.1196, -0.0434); force (48, -17, -2)
C5: at (-0.0395, -0.0709, 0.0663); force (-110, 1250, -790)
C6: at (0.0829, -0.1634, 0.0714); force (-909, 2282, -1017)
C7: at (0.0298, -0.2649, 0.1578); force (6741, -4610, 462)
O8: at (0.1946, -0.0958, 0.1257); force (-184, -484, 216)
O9: at (-0.1253, 0.1745, -0.0178); force (-41, 107, -37)
C10: at (-0.0976, 0.2771, 0.0785); force (19, 1, -18)
H11: at (-0.0967, 0.1693, -0.3060); force (-16, 18, 3)
H12: at (-0.0609, 0.0148, -0.3865); force (2, 8, -2)
H13: at (0.0702, 0.1069, -0.3086); force (4, 6, -1)
H14: at (-0.0564, -0.0299, 0.1661); force (44, -17, -8)
H15: at (-0.1291, -0.1249, 0.0356); force (53, 20, -12)
H16: at (0.1054, -0.1974, -0.0304); force (-80, -256, 211)
H17: at (-0.0263, -0.3427, 0.1201); force (-1882, -873, -831)
H18: at (0.1453, -0.3462, 0.1638); force (-2666, 1686, 11)
H19: at (0.0321, -0.2510, 0.2602); force (-799, 912, 1799)
H20: at (0.2078, -0.0155, 0.0733); force (-86, -36, -36)
H21: at (-0.1775, 0.3499, 0.0698); force (-1, -3, 1)
H22: at (-0.0014, 0.3231, 0.0575); force (-12, 3, 5)
H23: at (-0.0970, 0.2354, 0.1791); force (-4, -1, 7)

Bond to hydrogen, length, relaxed length, force on H away from its neighbour:
C1–H11 0.1087 0.1087 24
C1–H12 0.1085 0.1085 -4
C1–H13 0.1086 0.1086 5
C5–H14 0.1092 0.1092 -21
C5–H15 0.1090 0.1090 -50
C6–H16 0.1097 0.1097 -133
C7–H17 0.1031 0.1089 1987
C7–H18 0.1414 0.1087 -3147
C7–H19 0.1034 0.1089 1887
O8–H20 0.0968 0.0968 -22
C10–H21 0.1084 0.1084 -1
C10–H22 0.1087 0.1087 -10
C10–H23 0.1089 0.1089 7

C=C[C@H](F)S/C=C/P(C)C

Energy above the relaxed shape: 39.7 kJ/mol

C1: at (-0.1766, 0.2995, -0.3806); force (1025, 774, 944)
C2: at (-0.0894, 0.2975, -0.2788); force (-528, -3334, -698)
C3: at (-0.0348, 0.1617, -0.2251); force (771, 1995, 77)
F4: at (-0.0712, 0.0585, -0.3025); force (-534, -854, -935)
S5: at (-0.0921, 0.1388, -0.0582); force (68, -153, 625)
C6: at (0.0212, 0.0135, -0.0045); force (0, 1532, -2639)
C7: at (0.0058, -0.0587, 0.1009); force (-1185, -1266, 3550)
P8: at (0.1251, -0.1812, 0.1557); force (1210, -621, -974)
C9: at (0.0181, -0.3245, 0.1946); force (698, 484, -1246)
C10: at (0.1636, -0.1273, 0.3242); force (-436, 1318, 209)
H11: at (-0.2060, 0.2132, -0.4349); force (-219, -502, -163)
H12: at (-0.2098, 0.3966, -0.4098); force (-408, 298, -415)
H13: at (-0.0577, 0.3818, -0.2274); force (446, 1384, 750)
H14: at (0.0757, 0.1617, -0.2234); force (-354, 171, 26)
H15: at (0.1043, -0.0046, -0.0710); force (196, 86, -144)
H16: at (-0.0794, -0.0417, 0.1700); force (278, 1, -539)
H17: at (0.0777, -0.4015, 0.2394); force (189, -350, 348)
H18: at (-0.0224, -0.3610, 0.1008); force (-155, -135, -19)
H19: at (-0.0583, -0.2892, 0.2571); force (-1222, 56, 1006)
H20: at (0.0705, -0.1095, 0.3793); force (162, -22, 111)
H21: at (0.2187, -0.0311, 0.3195); force (-224, -602, 85)
H22: at (0.2226, -0.2002, 0.3773); force (223, -264, 42)

Bond to hydrogen, length, relaxed length, force on H away from its neighbour:
C1–H11 0.1061 0.1079 552
C1–H12 0.1067 0.1080 512
C2–H13 0.1037 0.1083 1633
C3–H14 0.1105 0.1092 -354
C6–H15 0.1080 0.1085 225
C7–H16 0.1110 0.1088 -549
C9–H17 0.1072 0.1089 502
C9–H18 0.1085 0.1088 120
C9–H19 0.1048 0.1090 1509
C10–H20 0.1096 0.1090 -85
C10–H21 0.1110 0.1089 -637
C10–H22 0.1078 0.1090 321

N#CC/C(O)=C/c1ccc(N)cc1

Energy above the relaxed shape: 34.6 kJ/mol

N1: at (0.1241, -0.4010, -0.2708); force (1460, 1726, 1461)
C2: at (0.1892, -0.3219, -0.2118); force (-1731, -2150, -2082)
C3: at (0.2673, -0.2200, -0.1477); force (-772, -158, 2406)
C4: at (0.1802, -0.1149, -0.0778); force (1863, -787, -304)
O5: at (0.2652, -0.0310, -0.0109); force (34, -494, -624)
C6: at (0.0482, -0.1119, -0.0774); force (-263, 766, 605)
C7: at (-0.0294, -0.0098, -0.0054); force (704, 1105, -992)
C8: at (0.0018, 0.1296, -0.0147); force (-59, -1566, 41)
C9: at (-0.0738, 0.2222, 0.0519); force (759, 1814, -421)
C10: at (-0.1852, 0.1891, 0.1265); force (282, -1457, -373)
N11: at (-0.2553, 0.2822, 0.1957); force (-2393, 601, 1142)
C12: at (-0.2173, 0.0543, 0.1323); force (-344, -1393, -176)
C13: at (-0.1421, -0.0435, 0.0641); force (-779, -443, 1160)
H14: at (0.3312, -0.2677, -0.0702); force (-386, 243, -313)
H15: at (0.3341, -0.1729, -0.2127); force (864, 699, -1243)
H16: at (0.2111, 0.0274, 0.0400); force (-421, 713, 615)
H17: at (-0.0027, -0.1918, -0.1246); force (-438, -529, -436)
H18: at (0.0837, 0.1596, -0.0776); force (154, 197, -69)
H19: at (-0.0459, 0.3290, 0.0434); force (-193, -661, 51)
H20: at (-0.3539, 0.2552, 0.2171); force (1414, 293, -235)
H21: at (-0.2541, 0.3755, 0.1591); force (183, 146, -114)
H22: at (-0.3036, 0.0166, 0.1875); force (135, 421, -16)
H23: at (-0.1667, -0.1513, 0.0742); force (-71, 915, -80)

Bond to hydrogen, length, relaxed length, force on H away from its neighbour:
C3–H14 0.1112 0.1091 -544
C3–H15 0.1044 0.1091 1642
O5–H16 0.0945 0.0963 1013
C6–H17 0.1058 0.1081 804
C8–H18 0.1075 0.1084 213
C9–H19 0.1107 0.1082 -690
N11–H20 0.1044 0.1007 -1459
N11–H21 0.1002 0.1006 180
C12–H22 0.1092 0.1083 -260
C13–H23 0.1110 0.1082 -880